**Computed effects of one substituent (gas phase, 298.15 K, from a machine-learned potential, ±0.5 kcal/mol)**

Bond dissociation enthalpy

substituent	molecule	product	bond dissociation enthalpy (kcal/mol)
isopropyl	CC(C)C1C=CC=C1	CC(C)C1[C]=CC=C1 + [H]	115.5
benzyl	C1=CC(Cc2ccccc2)C=C1	[C]1=CC=CC1Cc1ccccc1 + [H]	116.1
H	cyclopentadiene, C1=CCC=C1	[C]1=CC=CC1 + [H]	116.2
propargyl	C#CCC1C=CC=C1	C#CCC1[C]=CC=C1 + [H]	116.2
carboxy	O=C(O)C1C=CC=C1	O=C(O)C1[C]=CC=C1 + [H]	117.4

substituent	molecule	product	bond dissociation enthalpy (kcal/mol)
cyclopropyl	CN(C)CC(=O)N(C)CC1CC1	[CH2]N(CC1CC1)C(=O)CN(C)C + [H]	92.6
vinyl	C=CCN(C)C(=O)CN(C)C	[CH2]N(CC=C)C(=O)CN(C)C + [H]	93.1
carbamoyl	CN(C)CC(=O)N(C)CC(N)=O	[CH2]N(CC(N)=O)C(=O)CN(C)C + [H]	93.7
ethynyl	C#CCN(C)C(=O)CN(C)C	C#CCN([CH2])C(=O)CN(C)C + [H]	93.9
carboxy	CN(C)CC(=O)N(C)CC(=O)O	[CH2]N(CC(=O)O)C(=O)CN(C)C + [H]	94.5

Proton affinity

substituent	molecule	product	proton affinity (kcal/mol)
methylsulfonyl	CS(=O)(=O)c1cccc(C(=O)OCO)c1	CS(=O)(=O)c1cccc(C(=O)[OH+]CO)c1	177.3
chloro	O=C(OCO)c1cccc(Cl)c1	O=C([OH+]CO)c1cccc(Cl)c1	178.4
methoxycarbonyl	COC(=O)c1cccc(C(=O)OCO)c1	COC(=O)c1cccc(C(=O)[OH+]CO)c1	180.1
ethynyl	C#Cc1cccc(C(=O)OCO)c1	C#Cc1cccc(C(=O)[OH+]CO)c1	180.5
phenyl	O=C(OCO)c1cccc(-c2ccccc2)c1	O=C([OH+]CO)c1cccc(-c2ccccc2)c1	183.5